# Geometry and vibrations of C(=C/Oc1ccccc1)/C=N/c1ccncc1, C14H12N2O, calculated (gas phase, Å, at the energy minimum)

29
C(=C/Oc1ccccc1)/C=N/c1ccncc1 C14H12N2O
C 1.1250 2.5046 -4.0957
C -3.9147 -1.4967 2.5399
H -4.9717 -1.5728 2.3293
C -3.0140 -1.4063 1.4882
H 2.3986 -1.8396 0.1342
C -1.1881 -1.2987 3.0731
C -2.1031 -1.3988 4.1177
H 4.0888 2.1964 -1.7529
H -4.1683 -1.5709 4.6721
H 0.4368 0.3671 -0.8721
N 2.0430 3.4728 -4.1167
C 3.2302 2.2674 -2.4043
H 0.4948 -2.5859 1.4760
H 0.3025 2.6156 -4.7909
H -1.7454 -1.3838 5.1372
C 1.1754 1.3998 -3.2548
H 3.8141 4.1237 -3.3015
O -0.8111 -1.1880 0.6834
N 2.4053 0.1864 -1.5061
C -3.4634 -1.4985 3.8571
C 1.3829 -0.1758 -0.8240
H 0.4101 0.6380 -3.3022
H -3.3419 -1.4096 0.4592
C 0.4228 -1.7461 0.7966
C -1.6562 -1.3131 1.7659
H -0.1322 -1.1872 3.2740
C 3.0724 3.3360 -3.2734
C 2.2493 1.2785 -2.3741
C 1.4582 -1.3146 0.0649

Harmonic vibrations (cm^-1): 21, 31, 32, 62, 95, 140, 163, 193, 272, 278, 332, 391, 406, 421, 425, 498, 511, 537, 580, 615, 623, 674, 701, 709, 755, 770, 809, 835, 841, 858, 872, 881, 916, 958, 975, 983, 1001, 1003, 1004, 1010, 1017, 1040, 1053, 1080, 1099, 1101, 1172, 1187, 1194, 1230, 1244, 1254, 1265, 1279, 1324, 1351, 1353, 1360, 1439, 1448, 1492, 1524, 1530, 1603, 1634, 1642, 1646, 1661, 1701, 3072, 3171, 3175, 3178, 3188, 3196, 3199, 3204, 3211, 3211, 3217, 3222
Zero-point energy: 6.221 eV
Entropy at 298.15 K (vibrations below 60 cm^-1 counted as 60): 502.4 J/(mol K)
Rotational constants (GHz): 1.300, 0.155, 0.147